**Proton affinities (computed, isolated molecules, 298.15 K, ±0.4 kcal/mol)**

**CCC(C)CCC(N)=O**

ion formed: atom | proton affinity (kcal/mol)
CCC(C)CCC(N)=[OH+]: O | 212.5

**COCNCCN**

COCNCC[NH3+]: N | 231.3
COC[NH2+]CCN: N | 229.6

**CC(=O)OC(C)CO**

CC(=[OH+])OC(C)CO: O | 209.6
CC(=O)[OH+]C(C)CO: O | 188.1

**CC#CCN=C=N**

CC#CCN=C=[NH2+]: N | 208.7
CC#CC[NH+]=C=N: N | 205.1

**C=CCCOOC(C)=O**

C=CCCOOC(C)=[OH+]: O | 202.7
C=CCC[OH+]OC(C)=O: O | 191.5

**Cc1ncnc(Cl)n1**

Cc1nc(Cl)nc[nH+]1: N | 204.9
Cc1ncnc(Cl)[nH+]1: N | 203.2
Cc1nc[nH+]c(Cl)n1: N | 203.2

**O=CCC=CO**

OC=CCC=[OH+]: O | 198.5

**O=C(CO)CCCl**

OCC(=[OH+])CCCl: O | 196.2